**Computed conformers (isolated molecules, atoms numbered as in the SMILES, hydrogens last, ±0.4 kJ/mol)**

**CC[C@@]1(NN)[C@@H](Br)C[C@@](F)(Br)N[C@@H]1S(C)(=O)=O**

conformer	shape	energy above the lowest (kJ/mol)
1	C1-C2-C3-N4 48°; C2-C3-N4-N5 167°; C3-N4-N5-H24 -134°; N12-C13-S14-C15 -76°; C2 on C3 axial; N4 on C3 equatorial; Br7 on C6 equatorial; F10 on C9 axial; Br11 on C9 equatorial; S14 on C13 axial; hydrogen bond N5-H···O16 2.18 Å	0.0
2	C1-C2-C3-N4 -52°; C2-C3-N4-N5 -45°; C3-N4-N5-H24 37°; N12-C13-S14-C15 -93°; C2 on C3 axial; N4 on C3 equatorial; Br7 on C6 equatorial; F10 on C9 axial; Br11 on C9 equatorial; S14 on C13 axial; hydrogen bond N5-H···O16 2.07 Å	6.1
3	C1-C2-C3-N4 -73°; C2-C3-N4-N5 74°; C3-N4-N5-H24 -91°; N12-C13-S14-C15 47°; C2 on C3 equatorial; N4 on C3 axial; Br7 on C6 axial; F10 on C9 equatorial; Br11 on C9 axial; S14 on C13 equatorial; hydrogen bond N4-H···O16 2.22 Å	11.7
4	C1-C2-C3-N4 57°; C2-C3-N4-N5 -59°; C3-N4-N5-H24 35°; N12-C13-S14-C15 -93°; C2 on C3 axial; N4 on C3 equatorial; Br7 on C6 equatorial; F10 on C9 axial; Br11 on C9 equatorial; S14 on C13 axial; hydrogen bond N5-H···O16 2.00 Å	14.1
5	C1-C2-C3-N4 168°; C2-C3-N4-N5 58°; C3-N4-N5-H24 -88°; N12-C13-S14-C15 55°; C2 on C3 equatorial; N4 on C3 axial; Br7 on C6 axial; F10 on C9 equatorial; Br11 on C9 axial; S14 on C13 equatorial; hydrogen bond N4-H···O16 2.16 Å	22.1

**CC[C@@]1(NN)[C@H](Br)C[C@@](F)(Br)N[C@@H]1S(C)(=O)=O**

conformer	shape	energy above the lowest (kJ/mol)
1	C1-C2-C3-N4 179°; C2-C3-N4-N5 55°; C3-N4-N5-H24 81°; N12-C13-S14-C15 51°; C2 on C3 equatorial; N4 on C3 axial; Br7 on C6 equatorial; F10 on C9 equatorial; Br11 on C9 axial; S14 on C13 equatorial; hydrogen bond N4-H···O16 2.14 Å	0.0
2	C1-C2-C3-N4 -64°; C2-C3-N4-N5 178°; C3-N4-N5-H24 -106°; N12-C13-S14-C15 65°; C2 on C3 equatorial; N4 on C3 axial; Br7 on C6 equatorial; F10 on C9 equatorial; Br11 on C9 axial; S14 on C13 equatorial	5.0
3	C1-C2-C3-N4 49°; C2-C3-N4-N5 58°; C3-N4-N5-H24 -151°; N12-C13-S14-C15 140°; C2 on C3 axial; N4 on C3 equatorial; Br7 on C6 axial; F10 on C9 axial; Br11 on C9 equatorial; S14 on C13 axial; hydrogen bond N4-H···O17 2.20 Å	11.4
4	C1-C2-C3-N4 -61°; C2-C3-N4-N5 -56°; C3-N4-N5-H24 -95°; N12-C13-S14-C15 34°; C2 on C3 axial; N4 on C3 equatorial; Br7 on C6 axial; F10 on C9 axial; Br11 on C9 equatorial; S14 on C13 axial; hydrogen bond N5-H···O17 2.08 Å	22.8
5	C1-C2-C3-N4 177°; C2-C3-N4-N5 -46°; C3-N4-N5-H24 -96°; N12-C13-S14-C15 41°; hydrogen bond N4-H···O16 2.30 Å; hydrogen bond N5-H···O17 2.09 Å	23.3